Computed reaction thermochemistry (gas phase, 298.15 K, from a machine-learned potential, ±3 kJ/mol)

reaction	type	reaction enthalpy (kJ/mol)
CC(=O)CC=NCC(C)=O + [H][H] = CC(=O)CCNCC(C)=O	hydrogenation of the C=N bond	-93.9
CC(=O)CC=NCC(C)=O + C = CC(C)=O + CC=NCC(C)=O	exchange of groups with methane	4.3
CC(=O)CC=NCC(C)=O + NO = CC(=O)CN=CCC(C)=NO + O	oxime formation	-47.4
CC(=O)CC=NCC(C)=O + O = CC(=O)CN=CCC(C)(O)O	hydration of the carbonyl group	-37.3
CC(=O)CC=NCC(C)=O + O = CC(=O)CC=NCC(C)(O)O	hydration of the carbonyl group	-37.7
CC(=O)CC=NCC(C)=O + [H][H] = CC(=O)CN=CCC(C)O	hydrogenation of the C=O bond	-67.3
CC(=O)CC=NCC(C)=O + C = CC=O + CCC=NCC(C)=O	exchange of groups with methane	34.0
CC(=O)CC=NCC(C)=O + ClCl = CC(=O)CC=NC(Cl)C(C)=O + Cl	chlorination of a saturated carbon	-125.0
C#CCOC(=O)c1ccccc1 + ClCl = C#CCOC(=O)c1ccccc1Cl + Cl	chlorination of the aromatic ring	-100.2
C#CCOC(=O)c1ccccc1 + [H][H] = C=CCOC(=O)c1ccccc1	hydrogenation of the C#C bond to C=C	-179.7
C#CCOC(=O)c1ccccc1 + C = C#CC + COC(=O)c1ccccc1	exchange of groups with methane	1.0
C#CCOC(=O)c1ccccc1 + C = C#CCOC=O + Cc1ccccc1	exchange of groups with methane	43.6
C#CCOC(=O)c1ccccc1 + O[N+](=O)[O-] = C#CCOC(=O)c1cccc([N+](=O)[O-])c1 + O	nitration of the aromatic ring with nitric acid	-122.6
C#CCOC(=O)c1ccccc1 + ClCl = C#CCOC(=O)c1ccc(Cl)cc1 + Cl	chlorination of the aromatic ring	-122.4
C#CCOC(=O)c1ccccc1 + O[N+](=O)[O-] = C#CCOC(=O)c1ccccc1[N+](=O)[O-] + O	nitration of the aromatic ring with nitric acid	-97.2
C#CCOC(=O)c1ccccc1 + ClCl = C#CC(Cl)OC(=O)c1ccccc1 + Cl	chlorination of a saturated carbon	-110.6
C=C(C=CP(C)C)c1ccc(C)cc1 + [H][H] = Cc1ccc(C(C)C=CP(C)C)cc1	hydrogenation of the C=C bond	-100.1
C=C(C=CP(C)C)c1ccc(C)cc1 + ClCl = C=C(C=CP(C)C)c1ccc(C)c(Cl)c1 + Cl	chlorination of the aromatic ring	-127.2
C=C(C=CP(C)C)c1ccc(C)cc1 + ClCl = C=C(C=CP(C)C)c1ccc(C)cc1Cl + Cl	chlorination of the aromatic ring	-122.0
C=C(C=CP(C)C)c1ccc(C)cc1 + ClCl = C=C(C=CP(C)C)c1ccc(CCl)cc1 + Cl	chlorination of a saturated carbon	-114.2
C=C(C=CP(C)C)c1ccc(C)cc1 + C=CC=C = Cc1ccc(C2(C=CP(C)C)CC=CCC2)cc1	Diels-Alder reaction with 1,3-butadiene	-140.7
C=C(C=CP(C)C)c1ccc(C)cc1 + [H][H] = C=C(CCP(C)C)c1ccc(C)cc1	hydrogenation of the C=C bond	-105.5
C=C(C=CP(C)C)c1ccc(C)cc1 + O[N+](=O)[O-] = C=C(C=CP(C)C)c1ccc(C)c([N+](=O)[O-])c1 + O	nitration of the aromatic ring with nitric acid	-121.5
C=C(C=CP(C)C)c1ccc(C)cc1 + Cl = C=C(c1ccc(C)cc1)C(Cl)CP(C)C	addition of hydrogen chloride to the C=C bond	-40.4
CN1CCC([N+](=O)[O-])CC1 + 3 [H][H] = CN1CCC(N)CC1 + 2 O	reduction of the nitro group with hydrogen	-430.1
CN1CCC([N+](=O)[O-])CC1 + ClCl = CN1CCC(Cl)([N+](=O)[O-])CC1 + Cl	chlorination of a saturated carbon	-113.7
CN1CCC([N+](=O)[O-])CC1 + ClCl = CN1CCC([N+](=O)[O-])C(Cl)C1 + Cl	chlorination of a saturated carbon	-123.4
FC(Cl)C(F)(F)F + O = OC(F)C(F)(F)F + Cl	exchange of chlorine for hydroxyl	-24.9
FC(Cl)C(F)(F)F + C = CC(F)(F)F + FCCl	exchange of groups with methane	-18.6
FC(Cl)C(F)(F)F + ClCl = FC(F)(F)C(F)(Cl)Cl + Cl	chlorination of a saturated carbon	-100.5
FC(Cl)C(F)(F)F + C = CC(F)Cl + FC(F)F	exchange of groups with methane	-10.1